Electron affinities of radicals, calculated (gas phase, 298.15 K, from a machine-learned potential, ±2 kJ/mol)

radical: anion; electron affinity (kJ/mol)
OC1[N]CCO1: OC1[N-]CCO1; 157
[O]C1NCCO1: [O-]C1NCCO1; 245
[O]C=CC(CCn1cc(C(F)(F)F)nn1)Nc1ccon1: [O-]C=CC(CCn1cc(C(F)(F)F)nn1)Nc1ccon1; 294
OC=CC(CCn1cc(C(F)(F)F)nn1)[N]c1ccon1: OC=CC(CCn1cc(C(F)(F)F)nn1)[N-]c1ccon1; 307